**Dissociation curves of CC/C=C/C[SiH3] and ethanol, CCO, Si···C, calculated (isolated molecules, molecules kept rigid in the shapes that they have in contact, zero with the same shapes far apart, machine-learned potential, ±0.4 kJ/mol)**

| distance (Å) | interaction energy (kJ/mol) |
| --- | --- |
| 3.61 | -12 |
| 3.81 | -18 |
| 4.01 | -20 |
| 4.21 | -19 |
| 4.41 | -17 |
| 4.71 | -13 |
| 5.01 | -10 |
| 5.51 | -7 |
| 6.01 | -4 |
| 7.01 | -2 |
| 8.01 | -1 |
| 10.01 | 0 |